A distorted molecule: calculated positions (Å), displacements from the relaxed shape (Å), forces (eV/Å, ±0.009) and work on the way back, half of force times distance (eV); atoms in the order of the SMILES, hydrogens last

O=C(/C=C/CCO)OCC(F)(F)F

atom x y z dx dy dz Fx Fy Fz work
O1 1.605 0.723 0.923 -0.072 -0.052 0.092 1.229 1.201 -0.159 0.083
C2 1.181 0.205 -0.072 0.022 0.001 0.019 1.457 1.646 0.408 -0.021
C3 0.203 -0.760 -0.018 0.087 0.076 -0.017 -4.199 -4.625 4.145 0.394
C4 -0.291 -1.310 1.235 0.052 -0.087 0.044 2.176 3.558 -3.225 0.169
C5 -1.450 -2.218 1.389 -0.027 0.012 -0.002 3.286 0.311 3.511 0.046
C6 -2.628 -1.432 1.804 0.102 0.120 0.001 -3.420 -3.549 -0.892 0.388
O7 -3.233 -0.763 0.665 0.026 -0.020 -0.107 -3.701 -5.264 2.837 0.147
O8 1.543 0.423 -1.369 0.068 -0.011 0.026 0.192 1.550 -1.334 0.019
C9 2.420 1.521 -1.737 -0.022 0.078 -0.108 1.537 -3.311 9.137 0.639
C10 1.901 2.746 -2.033 0.151 0.044 0.061 -10.464 1.580 -2.869 0.843
F11 1.008 2.510 -3.316 -0.072 -0.002 -0.085 2.254 0.367 2.009 0.167
F12 2.564 3.744 -2.247 -0.096 0.087 0.064 4.116 2.923 -1.331 0.113
F13 0.892 3.194 -1.222 0.008 0.039 -0.034 0.763 -1.223 0.418 0.028
H14 -0.249 -1.129 -0.888 -0.007 0.136 0.038 -0.281 -0.486 -1.273 0.056
H15 0.091 -0.731 2.095 0.023 0.006 0.024 -0.104 -0.814 -0.175 0.006
H16 -1.596 -2.682 0.504 0.001 0.112 0.029 -0.858 -1.757 -2.676 0.138
H17 -1.112 -2.985 2.198 0.021 -0.055 0.020 -0.970 1.112 -1.245 0.053
H18 -2.594 -1.012 2.756 -0.016 -0.040 0.037 0.811 2.370 1.057 0.034
H19 -3.339 -2.213 2.140 0.146 0.095 0.133 -0.283 0.101 -0.843 0.072
H20 -2.631 -0.156 0.602 -0.009 -0.104 0.027 4.842 6.191 -1.741 0.367
H21 2.997 1.772 -0.613 -0.007 0.108 0.114 -1.084 -0.621 -2.963 0.199
H22 3.105 1.162 -2.357 0.008 0.064 0.067 2.702 -1.263 -2.798 0.123

Sum of the work: 4.064 eV. Energy above the relaxed shape: 4.297 eV